Conformers (calculated, isolated molecules, atoms numbered as in the SMILES, hydrogens last, machine-learned potential, ±0.1 kcal/mol)

C[S@@](=O)[C@H]1C=C(Oc2ccccc2)C1:

conformer,shape,relative energy (kcal/mol)
1,C1-S2-C4-C5 -171°; C5-C6-O7-C8 9°; C6-O7-C8-C9 61°,0.00
2,C1-S2-C4-C5 73°; C5-C6-O7-C8 5°; C6-O7-C8-C9 -109°,0.28
3,C1-S2-C4-C5 73°; C5-C6-O7-C8 -1°; C6-O7-C8-C9 115°,0.32
4,C1-S2-C4-C5 -40°; C5-C6-O7-C8 6°; C6-O7-C8-C9 66°,1.65
5,C1-S2-C4-C5 -40°; C5-C6-O7-C8 -3°; C6-O7-C8-C9 -63°,1.67

CN([C@@H]1CCOO1)[C@@H]1OCC[C@@H]1[C@@H](O)[C@@]12NCCC[C@H]1NCO2:

conformer,shape,relative energy (kcal/mol)
1,C1-N2-C3-C4 -75°; C1-N2-C8-O9 32°; C11-C12-C13-O14 -56°; C12-C13-O14-H39 -58°; C12-C13-C15-N16 61°; C13 on C15 axial; O23 on C15 equatorial; N21 on C20 equatorial; hydrogen bond O14-H···N2 1.90 Å; hydrogen bond N21-H···O14 2.07 Å,0.00
2,C1-N2-C3-C4 65°; C1-N2-C8-O9 30°; C11-C12-C13-O14 -55°; C12-C13-O14-H39 -55°; C12-C13-C15-N16 61°; C13 on C15 axial; O23 on C15 equatorial; N21 on C20 equatorial; hydrogen bond O14-H···N2 1.90 Å; hydrogen bond N21-H···O14 2.06 Å,0.10
3,C1-N2-C3-C4 67°; C1-N2-C8-O9 56°; C11-C12-C13-O14 9°; C12-C13-O14-H39 53°; C12-C13-C15-N16 55°; C13 on C15 axial; O23 on C15 equatorial; N21 on C20 equatorial; hydrogen bond N21-H···O14 2.21 Å,1.94
4,C1-N2-C3-C4 -84°; C1-N2-C8-O9 31°; C11-C12-C13-O14 -49°; C12-C13-O14-H39 -64°; C12-C13-C15-N16 63°; C13 on C15 axial; O23 on C15 equatorial; N21 on C20 equatorial; hydrogen bond O14-H···N2 2.02 Å,7.17

CN([C@@H]1CCOO1)[C@@H]1OCC[C@H]1[C@@H](O)[C@@]12NCCC[C@@H]1NCO2:

conformer,shape,relative energy (kcal/mol)
1,C1-N2-C3-C4 46°; C1-N2-C8-O9 -81°; C11-C12-C13-O14 67°; C12-C13-O14-H39 176°; C12-C13-C15-N16 172°; hydrogen bond O14-H···N16 2.24 Å,0.00
2,C1-N2-C3-C4 -69°; C1-N2-C8-O9 54°; C11-C12-C13-O14 169°; C12-C13-O14-H39 -29°; C12-C13-C15-N16 -64°; hydrogen bond O14-H···N2 1.92 Å,0.86
3,C1-N2-C3-C4 49°; C1-N2-C8-O9 -170°; C11-C12-C13-O14 172°; C12-C13-O14-H39 169°; C12-C13-C15-N16 -177°; hydrogen bond O14-H···N16 2.08 Å,1.91
4,C1-N2-C3-C4 57°; C1-N2-C8-O9 -139°; C11-C12-C13-O14 162°; C12-C13-O14-H39 170°; C12-C13-C15-N16 -52°; hydrogen bond O14-H···O23 2.07 Å,1.93
5,C1-N2-C3-C4 50°; C1-N2-C8-O9 -168°; C11-C12-C13-O14 -67°; C12-C13-O14-H39 -180°; C12-C13-C15-N16 -58°; hydrogen bond O14-H···O23 2.08 Å,6.21

CC(=O)OC(=O)CCC(=O)C1CCC1:

conformer,shape,relative energy (kcal/mol)
1,C1-C2-O4-C5 41°; C2-O4-C5-O6 19°; O4-C5-C7-C8 153°; C5-C7-C8-C9 -59°; C7-C8-C9-O10 -5°,0.00
2,C1-C2-O4-C5 -41°; C2-O4-C5-O6 -19°; O4-C5-C7-C8 -149°; C5-C7-C8-C9 62°; C7-C8-C9-O10 -4°,0.29
3,C1-C2-O4-C5 42°; C2-O4-C5-O6 18°; O4-C5-C7-C8 150°; C5-C7-C8-C9 -62°; C7-C8-C9-O10 7°,0.62
4,C1-C2-O4-C5 167°; C2-O4-C5-O6 149°; O4-C5-C7-C8 -153°; C5-C7-C8-C9 63°; C7-C8-C9-O10 13°,0.77
5,C1-C2-O4-C5 175°; C2-O4-C5-O6 125°; O4-C5-C7-C8 130°; C5-C7-C8-C9 170°; C7-C8-C9-O10 -4°,2.54

CS[C@@]1(Oc2nnc(CO)[nH]2)CCc2cnc(C)cc2[C@@H]1Cl:

conformer,shape,relative energy (kcal/mol)
1,C1-S2-C3-O4 104°; S2-C3-O4-C5 -70°; C3-O4-C5-N6 0°; N7-C8-C9-O10 155°; C8-C9-O10-H28 173°,0.00
2,C1-S2-C3-O4 -66°; S2-C3-O4-C5 -65°; C3-O4-C5-N6 -8°; N7-C8-C9-O10 123°; C8-C9-O10-H28 -66°,0.71
3,C1-S2-C3-O4 -66°; S2-C3-O4-C5 -66°; C3-O4-C5-N6 -3°; N7-C8-C9-O10 -129°; C8-C9-O10-H28 66°,0.98
4,C1-S2-C3-O4 41°; S2-C3-O4-C5 65°; C3-O4-C5-N6 4°; N7-C8-C9-O10 125°; C8-C9-O10-H28 -67°,3.26

CS[C@@]1(Oc2nnc(CO)[nH]2)CCc2cnc(C)cc2[C@H]1Cl:

conformer,shape,relative energy (kcal/mol)
1,C1-S2-C3-O4 -109°; S2-C3-O4-C5 66°; C3-O4-C5-N6 11°; N7-C8-C9-O10 127°; C8-C9-O10-H28 -67°,0.00
2,C1-S2-C3-O4 -79°; S2-C3-O4-C5 -2°; C3-O4-C5-N6 95°; N7-C8-C9-O10 130°; C8-C9-O10-H28 -66°,0.54
3,C1-S2-C3-O4 -70°; S2-C3-O4-C5 -171°; C3-O4-C5-N6 -10°; N7-C8-C9-O10 130°; C8-C9-O10-H28 -67°,0.62
4,C1-S2-C3-O4 -70°; S2-C3-O4-C5 -174°; C3-O4-C5-N6 -4°; N7-C8-C9-O10 -125°; C8-C9-O10-H28 67°,0.77
5,C1-S2-C3-O4 -67°; S2-C3-O4-C5 -76°; C3-O4-C5-N6 -104°; N7-C8-C9-O10 132°; C8-C9-O10-H28 -64°,1.10